## Conformers of CC#Cc1cc(C2CC2)on1, computed (gas phase, atoms numbered as in the SMILES, hydrogens last, from a machine-learned potential, ±0.4 kJ/mol)

conformer: shape; relative energy (kJ/mol)
1: C5-C6-C7-C8 2°; 0.00
2: C5-C6-C7-C8 -35°; 0.40